Tautomers (computed, gas phase, 298.15 K, ±0.7 kcal/mol)

tautomer A: tautomer B; ΔH (A to B) (kcal/mol); ΔG (A to B) (kcal/mol)
- C#Cc1nc(O)cc(Cc2ccccc2)n1: C#Cc1nc(=O)cc(Cc2ccccc2)[nH]1; 7.7; 7.3
- C#Cc1nc(O)cc(Cc2ccccc2)n1: C#CC1=NC(=Cc2ccccc2)CC(O)=N1; 20.8; 20.7
- C#Cc1nc(O)cc(Cc2ccccc2)n1: C#CC1=NC(=Cc2ccccc2)C=C(O)N1; 23.6; 22.7
- C#Cc1nc(O)cc(Cc2ccccc2)n1: C#CC1=NC(=Cc2ccccc2)CC(=O)N1; 8.8; 8.4